**Electron affinities of radicals (calculated, isolated molecules, 298.15 K, ±0.6 kcal/mol)**

radical,anion,electron affinity (kcal/mol)
[CH2]C(=O)OC(O)C(=O)OC[N+](=O)[O-],[CH2-]C(=O)OC(O)C(=O)OC[N+](=O)[O-],61.8
CC(=O)O[C](O)C(=O)OC[N+](=O)[O-],CC(=O)O[C-](O)C(=O)OC[N+](=O)[O-],49.3